**Conformers (computed, gas phase, atoms numbered as in the SMILES, hydrogens last, machine-learned potential, ±0.4 kJ/mol)**

**COC(=O)Nc1nnns1**

conformer,shape,ΔE (kJ/mol)
1,C1-O2-C3-O4 0°; O2-C3-N5-C6 -180°; C3-N5-C6-N7 -180°,0.00
2,C1-O2-C3-O4 0°; O2-C3-N5-C6 -1°; C3-N5-C6-N7 -180°,11.41

**COC(=O)Nc1nsc(C#N)n1**

conformer,shape,ΔE (kJ/mol)
1,C1-O2-C3-O4 0°; O2-C3-N5-C6 -180°; C3-N5-C6-N7 0°,0.00
2,C1-O2-C3-O4 0°; O2-C3-N5-C6 0°; C3-N5-C6-N7 1°,2.46
3,C1-O2-C3-O4 0°; O2-C3-N5-C6 -180°; C3-N5-C6-N7 179°,4.77
4,C1-O2-C3-O4 0°; O2-C3-N5-C6 0°; C3-N5-C6-N7 -179°,6.41

**COC(=O)OB(O)[C@H](C#N)[C@](C)(CB(O)O)[C@H]1CC[C@H](/C=N/O)C1**

conformer,shape,ΔE (kJ/mol)
1,C1-O2-C3-O4 1°; O2-C3-O5-B6 -179°; C3-O5-B6-O7 0°; O5-B6-O7-H28 -1°; O5-B6-C8-C9 22°; hydrogen bond O7-H···O4 1.85 Å,0.00
2,C1-O2-C3-O4 0°; O2-C3-O5-B6 -178°; C3-O5-B6-O7 -2°; O5-B6-O7-H28 1°; O5-B6-C8-C9 -80°; hydrogen bond O7-H···O4 1.85 Å,13.95
3,C1-O2-C3-O4 0°; O2-C3-O5-B6 -152°; C3-O5-B6-O7 -159°; O5-B6-O7-H28 2°; O5-B6-C8-C9 -157°,28.62
4,C1-O2-C3-O4 0°; O2-C3-O5-B6 1°; C3-O5-B6-O7 5°; O5-B6-O7-H28 -4°; O5-B6-C8-C9 -137°,31.05
5,C1-O2-C3-O4 6°; O2-C3-O5-B6 23°; C3-O5-B6-O7 -16°; O5-B6-O7-H28 2°; O5-B6-C8-C9 47°,54.42

**COC(=O)OB(O)[C@H](C#N)[C@](C)(CB(O)O)[C@H]1CC[C@H](/C=N\O)C1**

conformer,shape,ΔE (kJ/mol)
1,C1-O2-C3-O4 -180°; O2-C3-O5-B6 178°; C3-O5-B6-O7 4°; O5-B6-O7-H28 -1°; O5-B6-C8-C9 -119°; hydrogen bond O7-H···O4 1.80 Å; hydrogen bond O15-H···O7 2.02 Å,0.00
2,C1-O2-C3-O4 0°; O2-C3-O5-B6 178°; C3-O5-B6-O7 2°; O5-B6-O7-H28 -1°; O5-B6-C8-C9 -114°; hydrogen bond O7-H···O4 1.86 Å,2.58
3,C1-O2-C3-O4 174°; O2-C3-O5-B6 178°; C3-O5-B6-O7 9°; O5-B6-O7-H28 -6°; O5-B6-C8-C9 -124°; hydrogen bond O7-H···O4 1.87 Å,8.58
4,C1-O2-C3-O4 0°; O2-C3-O5-B6 180°; C3-O5-B6-O7 -5°; O5-B6-O7-H28 5°; O5-B6-C8-C9 -33°; hydrogen bond O7-H···O4 1.85 Å,10.54
5,C1-O2-C3-O4 -2°; O2-C3-O5-B6 177°; C3-O5-B6-O7 7°; O5-B6-O7-H28 -7°; O5-B6-C8-C9 -140°; hydrogen bond O7-H···O4 1.90 Å,26.53

**COC(=O)OB(O)[C@H](C#N)[C@](C)(CB(O)O)[C@H]1CC[C@@H](/C=N\O)C1**

conformer,shape,ΔE (kJ/mol)
1,C1-O2-C3-O4 1°; O2-C3-O5-B6 179°; C3-O5-B6-O7 1°; O5-B6-O7-H28 -1°; O5-B6-C8-C9 46°; hydrogen bond O7-H···O4 1.86 Å,0.00
2,C1-O2-C3-O4 -1°; O2-C3-O5-B6 174°; C3-O5-B6-O7 -78°; O5-B6-O7-H28 167°; O5-B6-C8-C9 -169°,7.30
3,C1-O2-C3-O4 0°; O2-C3-O5-B6 -178°; C3-O5-B6-O7 -2°; O5-B6-O7-H28 1°; O5-B6-C8-C9 28°; hydrogen bond O7-H···O4 1.86 Å,7.98
4,C1-O2-C3-O4 -3°; O2-C3-O5-B6 -169°; C3-O5-B6-O7 -3°; O5-B6-O7-H28 -4°; O5-B6-C8-C9 63°; hydrogen bond O7-H···O4 1.84 Å,10.54
5,C1-O2-C3-O4 0°; O2-C3-O5-B6 -178°; C3-O5-B6-O7 -3°; O5-B6-O7-H28 1°; O5-B6-C8-C9 15°; hydrogen bond O7-H···O4 1.85 Å,33.21

**COC(=O)OB(O)[C@H]1[C@H](NO)[C@]1(Cl)C#Cc1nnns1**

conformer,shape,ΔE (kJ/mol)
1,C1-O2-C3-O4 0°; O2-C3-O5-B6 -178°; C3-O5-B6-O7 -2°; O5-B6-O7-H24 2°; O5-B6-C8-C9 -168°; hydrogen bond O7-H···O4 1.87 Å,0.00
2,C1-O2-C3-O4 0°; O2-C3-O5-B6 177°; C3-O5-B6-O7 4°; O5-B6-O7-H24 -1°; O5-B6-C8-C9 -7°; hydrogen bond O7-H···O4 1.88 Å,4.97
3,C1-O2-C3-O4 0°; O2-C3-O5-B6 162°; C3-O5-B6-O7 162°; O5-B6-O7-H24 178°; O5-B6-C8-C9 99°,12.13
4,C1-O2-C3-O4 0°; O2-C3-O5-B6 -4°; C3-O5-B6-O7 -3°; O5-B6-O7-H24 5°; O5-B6-C8-C9 -170°,20.13
5,C1-O2-C3-O4 -3°; O2-C3-O5-B6 -36°; C3-O5-B6-O7 179°; O5-B6-O7-H24 179°; O5-B6-C8-C9 -136°,32.57